**Enthalpies of isomers, computed (gas phase, 298.15 K)**

**C8H14F2N2S (±1 kJ/mol)**

| isomer | enthalpy above the lowest of these (kJ/mol) |
| --- | --- |
| FC(F)[C@@]12CCCS[C@@H]1CNCN2 | 0.0 |
| FC(F)[C@@]12CCCS[C@H]1CNCN2 | 2.6 |

**C8H12Si (±0.8 kJ/mol)**

| isomer | enthalpy above the lowest of these (kJ/mol) |
| --- | --- |
| C#CC/C=C(/[SiH3])C1CC1 | 0.0 |
| C#CC/C=C(\[SiH3])C1CC1 | 2.4 |

**C6H10BrNO (±1.7 kJ/mol)**

| isomer | enthalpy above the lowest of these (kJ/mol) |
| --- | --- |
| CC(=O)N1CC[C@@H](Br)C1 | 0.0 |
| C=C[C@@H]1CN(Br)CCO1 | 228.8 |